# Computed enthalpies of isomers of C15H26N3O5P (gas phase, 298.15 K, ±0.3 kcal/mol)

isomer: ΔH relative to the lowest isomer listed (kcal/mol)
CN[C@]12CC[C@@H]1C[C@](/C(=N/O)C(=O)OC)(P(C)C)[C@]2(NO)C(C)=O: 26.2
CN[C@]12CC[C@@H]1C[C@](/C(=N/O)C(=O)OC)(P(C)C)[C@@]2(NO)C(C)=O: 22.8
CN[C@]12CC[C@H]1C[C@](/C(=N/O)C(=O)OC)(P(C)C)[C@@]2(NO)C(C)=O: 3.3
CN[C@]12CC[C@H]1C[C@@](/C(=N/O)C(=O)OC)(P(C)C)[C@]2(NO)C(C)=O: 0.0